## Isomers, calculated (gas phase, 298.15 K, machine-learned potential, ±0.01 eV)

### C10H16F3OP

isomer: relative enthalpy (eV)
- C=C[C@@H](C[C@H](C=C)P(C)C)OC(F)(F)F: 0.039
- C=C[C@H](C[C@H](C=C)OC(F)(F)F)P(C)C: 0.000

### C11H16O2

- C=C[C@@H](OC/C=C\[C@H]1CO1)C(=C)C: 0.082
- C=C[C@@H](OC/C=C/[C@@H]1CO1)C(=C)C: 0.070
- C=C[C@@H](OC/C=C/[C@H]1CO1)C(=C)C: 0.000
- C=C[C@@H](OC/C=C\[C@@H]1CO1)C(=C)C: 0.123

### C10H16OS

- C=C[C@@H](CC(C)=O)C[C@H](S)C=C: 0.000
- C=C[C@@H](CC(C)=O)C[C@@H](S)C=C: 0.040

### C10H15N5O2S

- CO[C@@H]1CSC[C@@H](C#N)C[C@@H](Oc2nn[nH]n2)C1: 0.053
- CO[C@@H]1CSC[C@H](C#N)C[C@H](Oc2nn[nH]n2)C1: 0.102
- CO[C@@H]1CSC[C@@H](C#N)C[C@H](Oc2nn[nH]n2)C1: 0.034
- CO[C@@H]1CSC[C@H](C#N)C[C@@H](Oc2nn[nH]n2)C1: 0.000